Geometry (computed, isolated molecules, Å, at the energy minimum):

25
C10H14O
C -1.406 0.415 1.161
H -1.742 1.466 3.000
H -2.713 -0.281 -2.000
H 0.812 -1.932 1.667
H -0.742 1.181 0.745
H 1.267 0.962 -2.108
C 1.546 -0.073 0.936
H 0.092 -1.450 0.131
O -0.633 -0.559 1.857
H 2.856 1.125 -0.150
H -2.813 -1.052 0.325
H -2.933 1.816 1.732
C 3.603 -1.005 -3.012
C 2.692 -0.532 -2.382
C 1.602 0.055 -1.599
C 0.448 -1.080 1.094
H 0.755 -0.628 -1.587
H -2.988 0.276 2.606
C -2.327 1.036 2.190
H 4.403 -1.425 -3.569
H 1.959 0.296 1.868
H -1.486 1.014 -1.517
C 2.044 0.409 -0.205
C -2.122 0.187 -1.226
C -2.176 -0.220 0.041

Structure: C#CC/C=C\CO[C@H](C)C=C

26
C9H13BO3
H 0.646 -3.138 2.886
H 2.760 3.374 -0.801
H 1.116 3.285 0.050
C 0.280 0.940 -1.159
H -3.271 -3.952 1.561
C 1.827 2.854 -0.641
B -0.578 1.045 -2.493
C 1.560 1.718 -1.283
O -0.553 1.406 -0.099
H -0.723 1.552 1.895
C -1.111 -3.297 1.765
C -0.440 -0.503 1.384
H -1.473 -0.819 1.284
C -0.150 0.950 1.190
O -1.851 1.508 -2.447
H 1.535 -1.073 1.753
H 0.913 1.152 1.346
H -0.619 0.774 -4.407
H 2.276 1.309 -1.986
C 0.280 -2.871 1.892
C -2.261 -3.640 1.656
H -2.073 1.717 -1.533
C 0.504 -1.400 1.665
O -0.015 0.663 -3.669
H 0.891 -3.439 1.187
H 0.529 -0.117 -0.997

Structure: C#CC/C=C/CO[C@H](C=C)B(O)O

26
C9H13BO3
H -1.239 3.239 1.865
O -0.031 -0.085 0.372
H -1.070 -0.994 -1.359
C -1.029 0.942 0.368
C 2.119 -0.857 1.015
O -1.925 -0.571 -1.510
C 1.225 -1.851 -2.122
C -1.595 1.169 1.737
C 2.566 -1.422 -0.107
H 3.212 -2.288 -0.045
C -1.642 2.354 2.341
C 2.203 -0.961 -1.493
H -2.003 0.293 2.231
H -3.844 0.882 -1.481
H 0.939 0.587 2.071
H 1.789 0.046 -1.463
H -0.579 1.885 0.021
O -3.269 1.220 -0.792
H -0.296 -3.238 -3.072
B -2.124 0.492 -0.698
H -2.099 2.476 3.312
C 1.162 0.298 1.042
H 1.587 1.178 0.541
C 0.418 -2.593 -2.624
H 3.098 -0.930 -2.117
H 2.429 -1.270 1.965

Structure: C#CC/C=C\CO[C@H](C=C)B(O)O

27
C12H14O
C -2.538 -0.183 0.777
O 0.710 0.867 -1.256
H 2.854 -0.696 0.708
C -0.691 1.088 -1.384
H -3.618 -0.085 0.900
C -2.022 -1.053 1.837
C 1.088 2.566 0.970
H -1.198 -2.427 3.440
H 3.122 0.422 -0.624
C 2.418 -1.479 -1.186
C 1.118 1.243 1.110
H 2.322 -3.230 -2.621
H -2.684 -1.713 -0.793
C -1.579 -1.784 2.686
H 1.016 3.017 -0.010
H 0.376 -0.539 0.216
H -1.055 1.690 -0.550
C 1.078 0.265 -0.032
H -2.111 0.811 0.899
C -1.443 -0.202 -1.511
H 1.136 3.219 1.828
H -0.801 1.675 -2.294
H 1.189 0.801 2.099
C 2.364 -2.412 -1.946
C 2.457 -0.358 -0.250
C -2.231 -0.751 -0.584
H -1.277 -0.749 -2.431

Structure: C#CC/C=C\CO[C@H](C=C)CC#C